Conformers of CCS[C@H]1S[C@@H]1OC(F)(F)F, computed (isolated molecules, atoms numbered as in the SMILES, hydrogens last, ±0.004 eV)

conformer: shape, relative energy (eV)
1: C1-C2-S3-C4 65°; C2-S3-C4-S5 61°; S5-C6-O7-C8 92°; C6-O7-C8-F9 -62°, 0.000
2: C1-C2-S3-C4 -175°; C2-S3-C4-S5 67°; S5-C6-O7-C8 91°; C6-O7-C8-F9 178°, 0.023
3: C1-C2-S3-C4 65°; C2-S3-C4-S5 62°; S5-C6-O7-C8 -168°; C6-O7-C8-F9 179°, 0.047
4: C1-C2-S3-C4 -179°; C2-S3-C4-S5 68°; S5-C6-O7-C8 -167°; C6-O7-C8-F9 -59°, 0.070
5: C1-C2-S3-C4 -69°; C2-S3-C4-S5 -160°; S5-C6-O7-C8 -166°; C6-O7-C8-F9 -179°, 0.080